## Calculated geometry (isolated molecules, Å, at the energy minimum)

50
C16H27FN2O4
H 0.5966 -2.7290 -0.2499
H 0.1184 2.7926 -1.6874
C -2.2348 -1.4321 2.4770
H -4.2991 1.4605 -3.0113
H -0.3072 -2.3851 2.6962
C 1.1090 -1.0363 0.9940
C -3.4951 3.1135 -0.8604
C -0.9143 -1.9057 1.9202
C -3.0797 1.6974 -1.2652
N 4.2520 -3.1232 0.8235
H 3.8937 0.8905 0.4825
O -0.2215 -0.7742 1.4211
H -1.4433 0.7399 -2.2760
H 5.3524 -4.0944 1.9738
H 1.6029 -1.6305 1.7750
H 2.5476 -4.1283 0.3167
C -1.7407 1.7419 -1.9665
H -3.9797 3.0537 0.1204
O 4.5051 -4.2889 1.5682
H 3.1838 -0.2481 -1.5354
C 3.4894 -0.8645 -0.6882
C 3.1436 -3.2218 0.2082
C 1.8779 0.2806 0.8896
H -2.8198 -0.9446 1.6995
O 2.0968 2.0272 -0.7518
H -1.5906 3.0184 0.7736
H -0.5852 4.2565 -0.0026
H 3.7620 -0.5898 1.4322
F -2.8876 0.9535 -0.0714
C -1.2916 3.4514 -0.1867
H -3.8892 -0.0546 -2.1898
H -1.8563 2.3539 -2.8617
C 1.3390 1.2995 -0.1252
H -0.5672 0.7564 0.3373
H 0.7257 -1.1977 -1.1095
C 3.3425 -0.0406 0.5889
H -2.0725 -0.7210 3.2846
C -0.6615 2.3588 -1.0669
H 4.5353 -1.1306 -0.8357
N -0.0082 1.3678 -0.2411
H -2.8018 -2.2769 2.8656
H 1.8093 0.7763 1.8627
C 1.1741 -1.8053 -0.3203
H 2.6257 -2.5507 -1.6958
H -4.2060 3.5108 -1.5829
H -1.0777 -2.6365 1.1233
C 2.6319 -2.1304 -0.6847
O -2.4158 4.0238 -0.8322
H -5.1057 1.0278 -1.4959
C -4.1624 0.9880 -2.0398

Structure: CCO[C@H]1C[C@H](/C=N/O)CC[C@H]1C(=O)N[C@@H]1COC[C@](C)(F)C1

48
C15H27NO5
H 1.7977 -2.2273 -4.4760
C 1.5018 -1.0436 -2.7113
C 1.3172 -0.2066 -0.4921
C -2.0401 3.0862 -0.3766
C -0.4855 -0.9018 1.2131
H -0.8365 -1.7784 0.6640
H -3.1030 4.9696 -0.3578
H -1.0467 1.1618 1.4007
H -0.6326 -2.3361 4.4246
H -2.2624 2.8586 0.6617
H 3.7246 -1.1407 0.6686
C 0.4980 1.0345 -0.8166
N -0.7138 3.7987 -0.3137
H -1.8734 -1.0562 2.8258
C 1.4846 -2.3642 -3.4420
H -0.3011 -3.6596 1.9925
O 1.2740 -3.1283 0.9773
O -0.2110 4.1438 -1.3713
H 0.4815 -2.7860 -3.4352
C -0.9886 0.7192 -0.6996
H -1.1775 -0.1519 -1.3346
H 2.5131 -0.6198 -2.6932
H 3.7637 -2.8668 1.1236
H 2.1565 -3.0719 -2.9612
O 1.0640 -1.2763 -1.3846
H -2.9257 1.4193 -1.2901
H 0.7506 1.3963 -1.8146
C 3.2799 -1.9109 1.2963
O -0.7977 -3.5228 2.8076
C 1.0126 -0.7393 0.9234
H -0.3906 -0.2144 3.2471
O -0.2226 3.9887 0.7902
H 2.3825 0.0525 -0.5513
H 0.8487 -0.3207 -3.2103
C -0.7874 -1.0814 2.7060
H 0.7911 1.8175 -0.1131
C -3.0543 4.0582 -0.9508
C -1.2814 0.3192 0.7396
C -0.2878 -2.3440 3.3907
C -1.9132 1.8242 -1.2174
H -1.6151 2.1184 -2.2260
H 3.4364 -1.6115 2.3346
H -2.3464 0.1056 0.8664
H -2.7913 4.3148 -1.9747
H 1.4392 -0.0092 1.6220
H -4.0363 3.5899 -0.9454
C 1.7976 -2.0377 1.0605
H 0.8065 -2.3692 3.4235

Structure: CCO[C@H]1C[C@H](C[C@H](C)[N+](=O)[O-])C[C@H](CCO)[C@H]1C(C)=O

46
C15H25NO3S2
H 3.8029 -0.1783 -0.7589
H -2.0485 1.7089 3.0113
H -1.0675 -0.4380 3.6641
N -2.1579 0.8517 2.4846
H -2.2585 1.0897 1.5079
C 3.3591 -1.0780 -1.1913
C -3.9678 -1.5394 0.8176
C 0.3911 0.5968 2.5472
H 1.1064 -0.1074 2.9527
H -0.7421 4.0532 -1.6160
H -0.5433 0.9726 -0.3383
C 2.4742 -1.7900 -0.1852
H -0.2542 4.1620 -4.0505
O 1.9139 0.2910 0.7636
H -0.6088 1.2744 -2.9665
H -0.6399 2.4519 0.6370
H 2.0860 -2.7089 -0.6259
C 0.1082 3.2992 -3.5138
H -2.3010 -2.7197 0.1067
C 1.3114 -0.9238 0.2602
H -3.8098 -1.7153 1.8800
C -0.8958 2.3153 -2.9868
H 1.0581 2.9116 -3.8486
C -2.6825 -1.6962 0.0328
H 0.7087 -0.6632 -0.6160
H -4.3618 -0.5320 0.7034
C -0.9930 -1.1663 1.6337
S 1.1044 2.5793 -1.0045
H -2.8502 -1.4826 -1.0218
C 0.0354 1.7277 0.1889
O 4.6553 -3.0861 -1.4087
H 3.0639 -2.0817 0.6855
C -0.1734 3.2363 -2.0396
H -1.9422 2.5079 -3.1701
H 0.9674 -1.9940 2.1278
C -0.9959 0.0107 2.6704
C 0.4025 -1.7119 1.2367
H 5.1431 -1.4395 -2.4444
H 0.2010 -2.6458 0.7043
C 0.9021 1.1094 1.2657
H -1.5392 -1.9938 2.0942
C 4.4696 -1.9340 -1.7212
H -4.7103 -2.2508 0.4560
O -1.6720 -0.7823 0.4465
S 1.1727 2.2305 2.6786
H 2.7785 -0.7215 -2.0493

Structure: CCO[C@H]1C[C@H](CCC=O)O[C@]2(CSC3CC3)S[C@H]2[C@H]1N

46
C15H25NO3S2
H -2.3482 2.4839 0.9161
H 0.4720 0.2048 -1.0376
C 0.7722 -1.7794 -0.2956
C 3.0070 -0.1162 3.3368
C -4.3687 1.9373 0.6237
C 2.2241 0.7470 2.3842
C -0.3591 0.0357 2.9848
O -1.1630 0.3776 0.7894
H -4.7746 2.6115 1.3995
H -2.9063 -0.4930 0.1452
H 2.2654 0.4679 1.3401
H 4.3502 1.3594 2.3486
H 0.5155 -2.7873 -0.6440
C -0.6306 -0.5745 1.6305
C -2.4481 1.3280 -0.9134
C -2.0372 0.0052 -0.2847
H 2.5943 -0.2682 4.3231
H 2.2625 -1.0170 -4.6562
H -3.1558 3.3077 -0.3914
C 0.2893 -1.6305 1.1407
H -1.7197 -0.6169 -2.3109
H -3.1820 1.1100 -1.6901
O -5.0045 0.9747 0.2645
C 1.2650 -0.6016 -4.7860
H 1.3188 0.2097 -5.5101
C -1.3690 -0.9057 -1.3192
H 1.3654 0.7091 -3.0726
H -1.2991 0.3743 3.4197
N 2.2179 -1.5413 -0.2875
H 2.6884 -2.2861 0.2117
S -1.3411 -2.2693 1.6798
C 0.1508 -0.8115 -1.2923
C -3.0266 2.3257 0.0747
H -1.5723 1.7678 -1.3966
H 0.6164 -1.3801 -5.1822
O 0.7074 -1.1694 -2.5527
S 0.7125 1.4914 2.9322
H -0.2758 0.3199 -3.6012
C 3.4942 1.2631 2.9982
H 1.0681 -1.8915 1.8501
H 3.5356 -0.9582 2.9140
H 2.5405 -1.5835 -1.2469
H 0.0778 -0.7174 3.6391
C 0.7313 -0.0913 -3.4702
H -1.6627 -1.9430 -1.1663
H 3.4019 2.0212 3.7610

Structure: CCO[C@H]1C[C@H](CCC=O)O[C@@]2(CSC3CC3)S[C@H]2[C@@H]1N

59
C21H35NO2
C 3.5769 0.5524 3.3145
H 1.7763 1.0461 -1.8268
C 1.8483 -1.4561 -0.6378
H 1.2043 -3.5037 2.1103
O 1.9048 2.1338 2.7250
H -3.0065 -2.9592 -0.0720
C 3.2314 -1.7912 2.7991
H 0.3878 4.7078 1.2290
C -1.0636 3.1328 1.0024
H -1.7981 0.5853 -0.2442
H -2.0360 -2.6495 -3.6636
C -1.4995 -0.5046 -2.0811
C 1.5386 -2.7461 0.1212
H 0.7681 3.0197 -0.9971
H 2.0104 1.0987 -0.0786
H -1.2922 5.2535 1.1837
C 2.3171 0.8387 2.7983
C 1.1275 -2.5445 1.5955
H 0.5184 0.0543 1.9743
C -2.3847 -1.7193 -1.7269
C 4.0161 -0.7671 3.3242
H 1.1882 2.1758 2.0706
H -4.0431 0.4146 -1.2545
H 2.6757 -0.9606 -0.1291
C -3.3325 1.1581 -1.6103
N -0.0591 -0.7618 -2.0078
H -1.0705 -3.3416 -2.3544
H -3.4106 -1.4335 -1.9713
C 1.5049 -0.1931 2.3414
H -1.5179 2.8695 -1.6489
C -0.9493 1.9368 -1.6653
H -2.6347 -1.3054 0.4038
C -2.3368 -2.1189 -0.2574
C 0.6930 -0.4600 -0.7853
C 1.9642 -1.5061 2.2932
C -0.5804 4.5484 0.7558
C 1.2663 0.9572 -0.8651
C 0.2594 2.0836 -0.7452
H -3.5771 2.1026 -1.1235
H -1.2351 2.9773 2.0670
H -0.5721 1.8247 -2.6847
H -3.4867 1.2884 -2.6834
H 2.4363 -3.3676 0.0947
H 4.1968 1.3569 3.6827
H 0.1413 -1.7006 -2.3172
H 0.7556 -3.3178 -0.3859
C -2.0458 -2.9197 -2.6068
O -0.1126 2.1354 0.6449
H -2.0104 2.9508 0.4878
H 4.9938 -0.9949 3.7261
H -1.7116 -0.2910 -3.1385
H 3.6053 -2.8068 2.7805
H 0.0515 -0.5320 0.0959
H 2.2125 -1.7000 -1.6408
H -1.3317 -2.4340 0.0220
C -1.8848 0.7692 -1.3177
H -0.4895 4.7701 -0.3064
H 0.0809 -2.2419 1.6512
H -2.7790 -3.7138 -2.4676

Structure: CCO[C@H]1C[C@H](CCCc2cccc(O)c2)N[C@@H](C(C)C)[C@H](C)C1